## Tautomeric equilibria (calculated, gas phase, 298.15 K, ±0.5 kcal/mol)

| tautomer A | tautomer B | ΔH (A to B) (kcal/mol) | ΔG (A to B) (kcal/mol) |
| --- | --- | --- | --- |
| FC(F)C=C1NC=NS1 | FC(F)Cc1ncns1 | -18.1 | -18.1 |
| FC(F)C=C1N=CNS1 | FC(F)Cc1ncns1 | -26.0 | -25.5 |
| CC(C)(C)c1ccc(=N)[nH]c1 | CC(C)(C)c1ccc(N)nc1 | -12.8 | -12.9 |
| CC(C)(C)CC(N=O)[Si](C)(C)C | CC(C)(C)CC(=NO)[Si](C)(C)C | -13.8 | -13.1 |
| CCC1C=C(O)N(C(=O)OC)C1 | CCC1CC(=O)N(C(=O)OC)C1 | -15.9 | -15.9 |